**Computed enthalpies of isomers (isolated molecules, 298.15 K)**

**C14H13N5O (±1.3 kJ/mol)**

isomer: enthalpy above the lowest of these (kJ/mol)
- O/N=C\c1ccccc1/N=N/[C@H]1CCc2cnncc21: 12
- O/N=C/c1ccccc1/N=N/[C@H]1CCc2cnncc21: 0

**C14H20 (±1 kJ/mol)**

- CC[C@@H]1CC[C@@H](c2ccccc2)CC1: 0
- CC[C@@H]1CC[C@H](c2ccccc2)CC1: 7

**C11H7F3N2 (±3 kJ/mol)**

- N#Cc1ccc(/N=C/C=C/C(F)(F)F)cc1: 90
- FC(F)(F)c1ncc(-c2ccccc2)cn1: 0
- Fc1ccc(-c2ccnc(C(F)F)n2)cc1: 29
- FC(F)(F)c1ccc(-c2ccccc2)nn1: 83